## Computed electron affinities of radicals (isolated molecules, 298.15 K, from a machine-learned potential, ±0.02 eV)

| radical | anion | electron affinity (eV) |
| --- | --- | --- |
| C1CC2SC2C[N]1 | C1CC2SC2C[N-]1 | 1.041 |
| O=C(Cc1ccccc1)C1CCC[N]CC1 | O=C(Cc1ccccc1)C1CCC[N-]CC1 | 1.090 |
| O=C(Cc1ccccc1)[C]1CCCNCC1 | O=C(Cc1ccccc1)[C-]1CCCNCC1 | 1.767 |
| O=C([CH]c1ccccc1)C1CCCNCC1 | O=C([CH-]c1ccccc1)C1CCCNCC1 | 1.971 |
| NCC1=CC=C(F)[N]1 | NCc1ccc(F)[n-]1 | 2.302 |
| [NH]C(=O)c1ncns1 | [NH-]C(=O)c1ncns1 | 3.625 |